Electron affinities of radicals (computed, gas phase, 298.15 K, ±0.5 kcal/mol)

radical	anion	electron affinity (kcal/mol)
C=COC(Br)C=CC[NH]	C=COC(Br)C=CC[NH-]	31.1
C=CO[C](C#N)C=CCO	C=CO[C-](C#N)C=CCO	46.5
C=COC(C#N)C=CC[O]	C=COC(C#N)C=CC[O-]	66.2
[CH2]S(=O)(=O)C=CC(C=C)OC=C	C=COC(C=C)C=CS([CH2-])(=O)=O	58.8
C=COC(C=CB([O])O)C1CCC1	C=COC(C=CB([O-])O)C1CCC1	77.3
C=COC(C=CB([O])O)CCO	C=COC(C=CB([O-])O)CCO	81.1
C=COC(C=CB(O)O)CC[O]	C=COC(C=CB(O)O)CC[O-]	55.1
C=COC(C=CB([O])O)CN	C=COC(C=CB([O-])O)CN	77.9